**Electron affinities of radicals, calculated (isolated molecules, 298.15 K, ±0.5 kcal/mol)**

radical: anion, electron affinity (kcal/mol)
Cc1nnccc1C[NH]: Cc1nnccc1C[NH-], 34.8
Cc1nnccc1[Si](C)(C)CC=N[O]: Cc1nnccc1[Si](C)(C)CC=N[O-], 48.3
Cc1nncc(N([O])CO)c1Br: Cc1nncc(N([O-])CO)c1Br, 54.7
Cc1nncnc1C(=O)c1cnnnc1N[NH]: Cc1nncnc1C(=O)c1cnnnc1N[NH-], 61.2
Cc1nncn1CC[O]: Cc1nncn1CC[O-], 63.3
Cc1nncnc1C(=O)c1cnnnc1[N]N: Cc1nncnc1C(=O)c1cnnnc1[N-]N, 67.9
Cc1nncc(N(O)C[O])c1Br: Cc1nncc(N(O)C[O-])c1Br, 82.7